Calculated proton affinities (isolated molecules, 298.15 K, machine-learned potential, ±0.5 kcal/mol)

CN(C)COC(=O)C(N)C1CC1:

| ion formed | atom | proton affinity (kcal/mol) |
| --- | --- | --- |
| C[NH+](C)COC(=O)C(N)C1CC1 | N | 227.2 |
| CN(C)COC(=O)C([NH3+])C1CC1 | N | 226.5 |

CN(C)COC(=O)C(N)C=O:

| ion formed | atom | proton affinity (kcal/mol) |
| --- | --- | --- |
| C[NH+](C)COC(=O)C(N)C=O | N | 224.1 |